Bond lengths and angles, calculated (isolated molecules, atoms numbered as in the SMILES, hydrogens last):

**C[C@@H]1CCC[C@H]2[C@@H](CC1)CC[C@H]2S(=O)(=O)c1cc(N)cs1**

| bond | length (Å) |
| --- | --- |
| C1-C2 | 1.524 |
| C2-C3 | 1.530 |
| C3-C4 | 1.525 |
| C4-C5 | 1.529 |
| C5-C6 | 1.538 |
| C6-C7 | 1.548 |
| C7-C8 | 1.531 |
| C8-C9 | 1.532 |
| C7-C10 | 1.540 |
| C10-C11 | 1.546 |
| C11-C12 | 1.533 |
| C12-S13 | 1.782 |
| S13=O14 | 1.435 |
| S13=O15 | 1.435 |
| S13-C16 | 1.748 |
| C16:C17 | 1.368 |
| C17:C18 | 1.422 |
| C18-N19 | 1.398 |
| C18:C20 | 1.373 |
| C20:S21 | 1.713 |
| C9-C2 | 1.534 |
| S21:C16 | 1.709 |
| C12-C6 | 1.541 |

| angle | value (degrees) |
| --- | --- |
| C1-C2-C3 | 111.9 |
| C1-C2-C9 | 110.0 |
| C3-C2-C9 | 115.2 |
| C2-C3-C4 | 117.4 |
| C3-C4-C5 | 116.6 |
| C4-C5-C6 | 113.3 |
| C5-C6-C7 | 115.3 |
| C5-C6-C12 | 113.4 |
| C7-C6-C12 | 97.6 |
| C6-C7-C8 | 121.8 |
| C6-C7-C10 | 103.3 |
| C8-C7-C10 | 113.7 |
| C7-C8-C9 | 118.2 |
| C8-C9-C2 | 114.8 |

**COC(=O)[C@@H]1CC[C@@H](OC)C1**

| bond | length (Å) |
| --- | --- |
| C1-O2 | 1.431 |
| O2-C3 | 1.345 |
| C3=O4 | 1.206 |
| C3-C5 | 1.505 |
| C5-C6 | 1.559 |
| C6-C7 | 1.529 |
| C7-C8 | 1.526 |
| C8-O9 | 1.420 |
| O9-C10 | 1.409 |
| C8-C11 | 1.519 |
| C11-C5 | 1.538 |

| angle | value (degrees) |
| --- | --- |
| C1-O2-C3 | 114.5 |
| O2-C3-O4 | 123.0 |
| O2-C3-C5 | 111.2 |
| O4-C3-C5 | 125.7 |
| C3-C5-C6 | 109.4 |
| C3-C5-C11 | 112.4 |
| C6-C5-C11 | 105.5 |
| C5-C6-C7 | 104.8 |
| C6-C7-C8 | 103.2 |
| C7-C8-O9 | 112.2 |
| C7-C8-C11 | 102.5 |
| O9-C8-C11 | 107.0 |
| C8-O9-C10 | 113.3 |
| C8-C11-C5 | 105.2 |

**COC(=O)[C@@H]1CC[C@H](OC)C1**

| bond | length (Å) |
| --- | --- |
| C1-O2 | 1.431 |
| O2-C3 | 1.344 |
| C3=O4 | 1.206 |
| C3-C5 | 1.511 |
| C5-C6 | 1.555 |
| C6-C7 | 1.535 |
| C7-C8 | 1.518 |
| C8-O9 | 1.418 |
| O9-C10 | 1.412 |
| C8-C11 | 1.527 |
| C11-C5 | 1.534 |

| angle | value (degrees) |
| --- | --- |
| C1-O2-C3 | 114.5 |
| O2-C3-O4 | 122.8 |
| O2-C3-C5 | 111.1 |
| O4-C3-C5 | 126.0 |
| C3-C5-C6 | 112.8 |
| C3-C5-C11 | 111.7 |
| C6-C5-C11 | 105.8 |
| C5-C6-C7 | 105.0 |
| C6-C7-C8 | 103.5 |
| C7-C8-O9 | 106.2 |
| C7-C8-C11 | 102.3 |
| O9-C8-C11 | 112.1 |
| C8-O9-C10 | 113.6 |
| C8-C11-C5 | 103.7 |

**O=C[C@@H]1CCNC[C@@H]1S(=O)(=O)c1ccc2nccnc2c1**

| bond | length (Å) |
| --- | --- |
| O1=C2 | 1.206 |
| C2-C3 | 1.514 |
| C3-C4 | 1.524 |
| C4-C5 | 1.520 |
| C5-N6 | 1.459 |
| N6-C7 | 1.452 |
| C7-C8 | 1.522 |
| C8-S9 | 1.807 |
| S9=O10 | 1.437 |
| S9=O11 | 1.435 |
| S9-C12 | 1.766 |
| C12:C13 | 1.415 |
| C13:C14 | 1.368 |
| C14:C15 | 1.416 |
| C15:N16 | 1.364 |
| N16:C17 | 1.310 |
| C17:C18 | 1.419 |
| C18:N19 | 1.309 |
| N19:C20 | 1.363 |
| C20:C21 | 1.414 |
| C8-C3 | 1.538 |
| C21:C12 | 1.371 |
| C20:C15 | 1.414 |

| angle | value (degrees) |
| --- | --- |
| O1-C2-C3 | 123.2 |
| C2-C3-C4 | 113.3 |
| C2-C3-C8 | 113.4 |
| C4-C3-C8 | 113.3 |
| C3-C4-C5 | 110.4 |
| C4-C5-N6 | 109.3 |
| C5-N6-C7 | 111.5 |
| N6-C7-C8 | 110.0 |
| C7-C8-S9 | 113.5 |
| C7-C8-C3 | 110.6 |
| S9-C8-C3 | 115.9 |
| C8-S9-O10 | 104.7 |
| C8-S9-O11 | 106.4 |
| C8-S9-C12 | 110.4 |

**O=C[C@@H]1CCNC[C@H]1S(=O)(=O)c1ccc2nccnc2c1**

| bond | length (Å) |
| --- | --- |
| O1=C2 | 1.206 |
| C2-C3 | 1.512 |
| C3-C4 | 1.533 |
| C4-C5 | 1.527 |
| C5-N6 | 1.457 |
| N6-C7 | 1.451 |
| C7-C8 | 1.538 |
| C8-S9 | 1.787 |
| S9=O10 | 1.438 |
| S9=O11 | 1.436 |
| S9-C12 | 1.767 |
| C12:C13 | 1.416 |
| C13:C14 | 1.368 |
| C14:C15 | 1.416 |
| C15:N16 | 1.363 |
| N16:C17 | 1.310 |
| C17:C18 | 1.420 |
| C18:N19 | 1.309 |
| N19:C20 | 1.363 |
| C20:C21 | 1.414 |
| C8-C3 | 1.530 |
| C21:C12 | 1.370 |
| C20:C15 | 1.414 |

| angle | value (degrees) |
| --- | --- |
| O1-C2-C3 | 125.2 |
| C2-C3-C4 | 110.1 |
| C2-C3-C8 | 110.1 |
| C4-C3-C8 | 112.9 |
| C3-C4-C5 | 110.9 |
| C4-C5-N6 | 113.2 |
| C5-N6-C7 | 111.5 |
| N6-C7-C8 | 115.2 |
| C7-C8-S9 | 112.2 |
| C7-C8-C3 | 112.1 |
| S9-C8-C3 | 109.5 |
| C8-S9-O10 | 109.3 |
| C8-S9-O11 | 107.8 |
| C8-S9-C12 | 102.9 |